**Enthalpies of isomers, calculated (gas phase, 298.15 K)**

C12H21NOS (±0.2 kcal/mol):

| isomer | enthalpy above the lowest of these (kcal/mol) |
| --- | --- |
| C1CC[C@]23NCCC[C@H]2SCC[C@H]3OC1 | 0.0 |
| C1CC[C@]23NCCC[C@@H]2SCC[C@@H]3OC1 | 0.6 |
| C1CC[C@]23NCCC[C@H]2SCC[C@@H]3OC1 | 2.0 |
| C1CC[C@]23NCCC[C@@H]2SCC[C@H]3OC1 | 4.0 |

C9H7N5O (±0.7 kcal/mol):

| isomer | enthalpy above the lowest of these (kcal/mol) |
| --- | --- |
| O=C(Nc1ncncn1)c1cccnc1 | 0.0 |
| O=C(Nc1nccnn1)c1ccccn1 | 23.1 |
| O=C(Nc1ccnnc1)c1ncccn1 | 26.6 |
| NCc1ccc2cnc3onnc3c2n1 | 41.1 |
| N#Cc1cc2nnc(CCO)cc2nn1 | 67.1 |
| C=C(/C=N/O)c1ncnc2nnccc12 | 82.9 |

C11H13N3O2 (±0.3 kcal/mol):

| isomer | enthalpy above the lowest of these (kcal/mol) |
| --- | --- |
| CN(C)[C@H]1C(=O)NC(=O)[C@@H]1c1ccncc1 | 0.0 |
| CN(C)[C@H]1C(=O)NC(=O)[C@H]1c1ccncc1 | 1.9 |

C14H20ClN3O3S (±0.3 kcal/mol):

| isomer | enthalpy above the lowest of these (kcal/mol) |
| --- | --- |
| CN(C[C@H](Cl)C(=O)O[C@H]1C[C@@H]2CCCO[C@@H]21)c1nscc1N | 0.0 |
| CN(C[C@H](Cl)C(=O)O[C@H]1C[C@H]2CCCO[C@H]21)c1nscc1N | 0.4 |
| CN(C[C@H](Cl)C(=O)O[C@H]1C[C@@H]2CCCO[C@H]21)c1nscc1N | 8.4 |
| CN(C[C@H](Cl)C(=O)O[C@@H]1C[C@H]2CCCO[C@@H]21)c1nscc1N | 9.5 |

C8H16N2O2S (±0.2 kcal/mol):

| isomer | enthalpy above the lowest of these (kcal/mol) |
| --- | --- |
| NCOCC[C@H]1CS[C@H]2[C@H](NO)[C@@H]12 | 0.0 |
| NCOCC[C@H]1CS[C@H]2[C@@H](NO)[C@@H]12 | 1.8 |
| NCOCC[C@H]1CS[C@@H]2[C@H](NO)[C@H]12 | 2.5 |

C5H6FNO4 (±0.2 kcal/mol):

| isomer | enthalpy above the lowest of these (kcal/mol) |
| --- | --- |
| CC(=O)O/C=N\OC(=O)CF | 0.0 |
| CC(=O)O/C=N/OC(=O)CF | 1.3 |

C6H12N2O2S (±0.5 kcal/mol):

| isomer | enthalpy above the lowest of these (kcal/mol) |
| --- | --- |
| CC[C@](N)(C#N)CS(C)(=O)=O | 0.0 |
| C[S@](=O)[C@@](N)(C#N)CCCO | 16.9 |
| C[C@H](C=[N+]=[N-])CCS(C)(=O)=O | 33.2 |
| CS[C@H]1CCC[C@H]1N[N+](=O)[O-] | 60.6 |

C10H13NO2 (±0.6 kcal/mol):

| isomer | enthalpy above the lowest of these (kcal/mol) |
| --- | --- |
| CC(=O)Nc1cccc(CCO)c1 | 0.0 |
| NCC(=O)OCCc1ccccc1 | 5.5 |
| CC(=O)Oc1cncc(C(C)C)c1 | 5.6 |
| CCNc1cccc(OC(C)=O)c1 | 6.0 |
| C=C[C@H](C#N)OC/C=C\CC(C)=O | 57.7 |